# Enthalpies of isomers of C8H14O2 (calculated, gas phase, 298.15 K, from a machine-learned potential, ±0.8 kJ/mol)

isomer: ΔH relative to the lowest isomer listed (kJ/mol)
- CC(=O)OC/C=C\C(C)C: 3
- CC(=O)OC/C=C/C(C)C: 0